**Calculated heats of reaction (gas phase, 298.15 K, machine-learned potential, ±0.6 kcal/mol)**

{"reaction": "Nc1nc[nH]n1 + chlorine, ClCl ⇌ Nc1n[nH]c(Cl)n1 + hydrogen chloride, Cl", "type": "chlorination of the aromatic ring", "reaction_enthalpy_kcal_per_mol": -26.6, "delta_g_kcal_per_mol": -26.2}
{"reaction": "CC(C)(CC(=O)O)C(F)(F)F + chlorine, ClCl ⇌ CC(CCl)(CC(=O)O)C(F)(F)F + hydrogen chloride, Cl", "type": "chlorination of a saturated carbon", "reaction_enthalpy_kcal_per_mol": -25.7, "delta_g_kcal_per_mol": -24.9}
{"reaction": "CCC(O)(C#N)C(N)=O + water, O ⇌ CCC(O)(C#N)C(=O)O + ammonia, N", "type": "hydrolysis of the C(=O)-N bond", "reaction_enthalpy_kcal_per_mol": 4.7, "delta_g_kcal_per_mol": 4.7}
{"reaction": "CC(=O)NC1C2CC21 + hydrogen, [H][H] ⇌ CC(=O)NCC1CC1", "type": "opening of the three-membered ring with hydrogen", "reaction_enthalpy_kcal_per_mol": -46.3, "delta_g_kcal_per_mol": -38.1}
{"reaction": "CC(=O)OC=O + water, O ⇌ acetic acid, CC(=O)O + formic acid, O=CO", "type": "hydrolysis of the C(=O)-O bond", "reaction_enthalpy_kcal_per_mol": -8.2, "delta_g_kcal_per_mol": -8.8}
{"reaction": "C(#CC1CCCN1)C1CCCCOC1 + hydrogen, [H][H] ⇌ C(=CC1CCCN1)C1CCCCOC1", "type": "hydrogenation of the C#C bond to C=C", "reaction_enthalpy_kcal_per_mol": -39.0, "delta_g_kcal_per_mol": -29.8}